Isomers (computed, isolated molecules, 298.15 K)

C16H25N3O (±4 kJ/mol)

isomer: enthalpy above the lowest of these (kJ/mol)
- c1nnc(CN[C@@H]2CC[C@H]3CCC[C@@H]4CCCC[C@@]432)o1: 0.0
- C[C@@H]1CC[C@@H](/C=C/c2nc(/C=N\O)[nH]c2C(C)(C)C)C1: 75.9
- C#C[C@@H]1CCC[C@@H]2CC[C@@H](/C=N/O)N[C@@]23CNCC[C@@H]13: 290.0

C12H21N2O5P (±1.3 kJ/mol)

- CC(=O)[C@@]1(C(=O)O[C@@H](C)N)[C@H](C)O[C@@H]1/C(=N\O)P(C)C: 0.0
- CC(=O)[C@@]1(C(=O)O[C@@H](C)N)[C@H](C)O[C@H]1/C(=N\O)P(C)C: 4.3
- CC(=O)[C@@]1(C(=O)O[C@@H](C)N)[C@H](C)O[C@H]1/C(=N/O)P(C)C: 5.1
- CC(=O)[C@@]1(C(=O)O[C@@H](C)N)[C@@H](C)O[C@H]1/C(=N/O)P(C)C: 21.4

C9H10FNO4 (±3 kJ/mol)

- CO[C@@](O)(F)Cc1ccc([N+](=O)[O-])cc1: 0.0
- O=[N+]([O-])c1ccc([C@@H](O)[C@@H](O)CF)cc1: 40.7
- CO[C@@](O)(C[N+](=O)[O-])c1ccc(F)cc1: 45.1
- O=[N+]([O-])c1ccc(COCOCF)cc1: 92.4
- O=[N+]([O-])COCOCc1ccc(F)cc1: 107.2

C8H9O6P (±3 kJ/mol)

- CC(=O)Oc1cccc(OP(=O)(O)O)c1: 0.0
- COC(=O)c1ccc(OP(=O)(O)O)cc1: 0.1

C6H10N6O (±2 kJ/mol)

- CC(=O)Nc1nc(N)nc(CN)n1: 0.0
- CN(C)c1nnc(C(N)=O)nc1N: 178.8
- O=C(N[C@@H]1CCNC1)c1nn[nH]n1: 260.3
- CN(C)[C@@H](c1nnon1)N(C)C#N: 528.8

C3H7NOS (±0.7 kJ/mol)

- N/C=C\OCS: 0.0
- N/C=C/OCS: 15.9